# Geometry and vibrations, computed (gas phase, Å, at the energy minimum)

## O=C(O)C/C=C\Oc1ccccc1, C10H10O3

Frequencies (harmonic, cm-1): 16, 30, 41, 63, 148, 155, 208, 275, 393, 420, 426, 476, 502, 518, 566, 620, 630, 655, 694, 705, 762, 769, 840, 848, 910, 915, 951, 967, 982, 1000, 1016, 1032, 1047, 1099, 1129, 1162, 1172, 1188, 1225, 1259, 1282, 1306, 1324, 1354, 1395, 1440, 1462, 1492, 1531, 1641, 1650, 1732, 1820, 3038, 3111, 3180, 3186, 3194, 3205, 3210, 3215, 3218, 3773
Zero-point energy: 113.8 kcal/mol
Entropy at 298.15 K (vibrations below 60 cm^-1 counted as 60): 457.1 J/(mol K)
Rotational constants (GHz): 2.193, 0.299, 0.292

23
O=C(O)C/C=C\Oc1ccccc1
C 2.323 1.544 0.547
H -3.757 -3.314 -0.689
C -1.904 -0.523 -0.142
O 2.036 3.377 2.098
O 0.416 -0.165 -0.749
C -1.701 -3.064 -1.264
H -1.617 -4.050 -1.698
H 3.221 1.615 -0.073
H 0.335 -2.513 -1.723
H 3.712 2.402 3.274
H -0.647 1.541 -1.279
H 0.945 3.075 -0.279
C -0.715 -0.945 -0.725
C 2.593 2.360 1.782
H -1.970 0.451 0.319
C -0.605 -2.215 -1.282
O 3.585 1.816 2.518
C 0.230 1.193 -0.750
H -3.925 -1.058 0.313
H 2.236 0.496 0.829
C -2.999 -1.384 -0.139
C -2.905 -2.651 -0.698
C 1.114 2.012 -0.190

## O=C(O)C/C=C/[N+](=O)[O-], C4H5NO4

Frequencies (harmonic, cm-1): 31, 46, 88, 132, 210, 283, 316, 463, 519, 562, 629, 657, 707, 748, 850, 894, 936, 990, 1010, 1119, 1162, 1212, 1276, 1305, 1322, 1392, 1423, 1458, 1595, 1722, 1826, 3048, 3113, 3210, 3249, 3770
Zero-point energy: 61.9 kcal/mol
Entropy at 298.15 K (vibrations below 60 cm^-1 counted as 60): 395.6 J/(mol K)
Rotational constants (GHz): 5.225, 0.643, 0.598

14
O=C(O)C/C=C/[N+](=O)[O-]
H 0.598 -3.649 -1.045
N -1.176 2.462 0.786
O -1.541 3.493 0.235
O 0.975 -2.766 -1.148
H -0.216 0.131 1.466
O -0.570 -2.342 0.422
C -0.402 1.547 -0.042
C 0.314 -1.963 -0.295
H -0.251 1.929 -1.037
C 0.030 0.393 0.447
O -1.410 2.162 1.946
H 0.925 -0.251 -1.403
H 1.872 -0.591 0.028
C 0.851 -0.555 -0.360

## O=C(O)C/C=C\[N+](=O)[O-], C4H5NO4

Frequencies (harmonic, cm-1): 28, 47, 101, 132, 231, 348, 362, 463, 506, 595, 634, 657, 678, 775, 828, 915, 938, 948, 1015, 1072, 1167, 1224, 1239, 1293, 1373, 1396, 1426, 1435, 1585, 1712, 1821, 3075, 3107, 3185, 3260, 3774
Zero-point energy: 62.0 kcal/mol
Entropy at 298.15 K (vibrations below 60 cm^-1 counted as 60): 390.9 J/(mol K)
Rotational constants (GHz): 5.049, 0.728, 0.639

14
O=C(O)C/C=C\[N+](=O)[O-]
C 1.979 -0.369 -0.003
O 2.910 0.302 -0.703
H 0.411 0.173 -1.325
C 0.607 0.199 -0.254
H 3.759 -0.109 -0.499
H -2.450 -0.900 1.124
H -0.080 -1.348 1.135
O -3.635 0.781 -0.090
C -0.439 -0.535 0.516
C -1.753 -0.325 0.541
O -1.749 1.450 -0.935
H 0.619 1.261 -0.005
O 2.242 -1.295 0.718
N -2.420 0.714 -0.220

## O=C(O)C/C=C\c1ccncc1, C9H9NO2

Frequencies (harmonic, cm-1): 35, 52, 72, 120, 148, 222, 293, 388, 412, 449, 461, 534, 574, 626, 662, 680, 724, 759, 769, 818, 863, 903, 911, 960, 989, 1001, 1008, 1013, 1040, 1094, 1116, 1161, 1219, 1235, 1247, 1255, 1291, 1310, 1368, 1383, 1434, 1446, 1488, 1532, 1595, 1644, 1697, 1815, 3072, 3149, 3156, 3172, 3177, 3182, 3193, 3204, 3767
Zero-point energy: 104.2 kcal/mol
Entropy at 298.15 K (vibrations below 60 cm^-1 counted as 60): 428.4 J/(mol K)
Rotational constants (GHz): 2.228, 0.508, 0.430

21
O=C(O)C/C=C\c1ccncc1
O -0.342 1.115 3.738
H -0.839 -2.302 -2.127
C 0.233 1.200 2.522
N 0.892 0.303 -3.369
O 0.429 2.250 1.967
C -0.365 -1.330 -2.135
H 0.208 1.430 -0.271
C 0.224 0.728 -1.093
C 0.844 1.083 -2.286
C -0.392 -0.520 -0.997
C 0.552 -0.162 1.961
H 1.001 -0.758 2.755
C -1.082 -0.998 0.211
C 0.286 -0.884 -3.275
C -0.701 -0.843 1.485
H -1.332 -1.262 2.258
H -1.982 -1.576 0.030
H 1.267 -0.034 1.155
H 0.323 -1.507 -4.159
H 1.323 2.049 -2.376
H -0.547 2.020 4.006

## O=C/C=C\B(O)O, C3H5BO3

Frequencies (harmonic, cm-1): 67, 135, 240, 264, 312, 401, 510, 554, 630, 728, 773, 858, 862, 951, 1039, 1041, 1042, 1158, 1220, 1340, 1437, 1454, 1474, 1646, 1738, 2982, 3137, 3160, 3577, 3855
Zero-point energy: 55.2 kcal/mol
Entropy at 298.15 K (vibrations below 60 cm^-1 counted as 60): 347.7 J/(mol K)
Rotational constants (GHz): 5.237, 1.858, 1.371

12
O=C/C=C\B(O)O
H -0.574 -0.778 -1.808
O 0.476 -0.207 2.094
B 0.010 1.122 -0.750
O 0.398 1.809 0.341
C 0.160 -1.240 1.534
H -0.453 -2.416 -0.154
C -0.276 -0.431 -0.823
C -0.212 -1.395 0.117
H 0.014 2.711 -1.848
H 0.487 1.225 1.114
O -0.171 1.773 -1.936
H 0.141 -2.172 2.118

## O=C/C=C/Br, C3H3BrO

Frequencies (harmonic, cm-1): 122, 168, 270, 312, 532, 779, 794, 974, 1011, 1125, 1209, 1299, 1414, 1634, 1750, 2936, 3203, 3209
Zero-point energy: 32.5 kcal/mol
Entropy at 298.15 K (vibrations below 60 cm^-1 counted as 60): 322.7 J/(mol K)
Rotational constants (GHz): 35.346, 0.988, 0.961

8
O=C/C=C/Br
C -0.376 0.321 0.096
C 0.111 -0.573 0.957
H 1.034 -0.297 -1.455
H 0.922 -1.242 0.709
C 0.207 0.405 -1.250
Br -0.537 -0.789 2.696
O -0.175 1.183 -2.095
H -1.187 0.992 0.341